Bond dissociation enthalpies of Cc1ccc(Cl)c(N)c1, calculated (isolated molecules, 298.15 K, ±0.5 kcal/mol):

bond	radicals formed	bond dissociation enthalpy (kcal/mol)
C-H	Cc1c[c]c(Cl)c(N)c1 + hydrogen atom ([H])	113.9
C-H	Cc1[c]cc(Cl)c(N)c1 + hydrogen atom ([H])	113.7
C-H	Cc1[c]c(N)c(Cl)cc1 + hydrogen atom ([H])	113.1
C-N	Cc1c[c]c(Cl)cc1 + amino radical ([NH2])	106.8
C-C	methyl radical ([CH3]) + Nc1c[c]ccc1Cl	103.5
C-Cl	Cc1cc[c]c(N)c1 + chlorine atom ([Cl])	98.9
N-H	Cc1ccc(Cl)c([NH])c1 + hydrogen atom ([H])	91.2
C-H	[CH2]c1ccc(Cl)c(N)c1 + hydrogen atom ([H])	89.6